Geometry and vibrations of CC(=N)OCC(=O)O, C4H7NO3, calculated (isolated molecules, Å, at the energy minimum):

15
CC(=N)OCC(=O)O
H 2.97 -1.29 -1.73
H 1.56 1.11 0.24
C 1.32 0.10 0.59
H -3.06 0.65 -0.01
H 1.94 -0.14 1.45
O -0.02 0.00 1.02
C -0.93 0.47 0.15
O 2.82 -0.61 -1.06
H -2.43 0.67 1.65
C -2.32 0.23 0.66
H -2.48 -0.84 0.76
C 1.62 -0.89 -0.51
O 0.93 -1.81 -0.83
N -0.57 1.03 -0.93
H -1.37 1.33 -1.47

Harmonic vibrations (cm^-1): 53, 78, 108, 135, 279, 325, 376, 474, 511, 568, 608, 653, 698, 854, 868, 890, 1011, 1054, 1073, 1093, 1142, 1181, 1304, 1328, 1380, 1425, 1445, 1472, 1483, 1493, 1724, 1843, 3060, 3087, 3136, 3146, 3160, 3542, 3776
Zero-point energy: 3.214 eV
Entropy at 298.15 K (vibrations below 60 cm^-1 counted as 60): 380.2 J/(mol K)
Rotational constants (GHz): 4.490, 1.250, 1.246